# Computed bond lengths and angles (gas phase, atoms numbered as in the SMILES, hydrogens last)

## CC(=O)[C@H](O)[C@H](O)Cc1ccccc1

| bond | length (Å) |
| --- | --- |
| C1-C2 | 1.500 |
| C2=O3 | 1.215 |
| C2-C4 | 1.519 |
| C4-O5 | 1.404 |
| C4-C6 | 1.534 |
| C6-O7 | 1.416 |
| C6-C8 | 1.532 |
| C8-C9 | 1.504 |
| C9:C10 | 1.398 |
| C10:C11 | 1.389 |
| C11:C12 | 1.392 |
| C12:C13 | 1.390 |
| C13:C14 | 1.392 |
| C14:C9 | 1.393 |

| angle | value (degrees) |
| --- | --- |
| C1-C2-O3 | 122.5 |
| C1-C2-C4 | 118.9 |
| O3-C2-C4 | 118.5 |
| C2-C4-O5 | 110.0 |
| C2-C4-C6 | 116.6 |
| O5-C4-C6 | 108.5 |
| C4-C6-O7 | 107.3 |
| C4-C6-C8 | 114.2 |
| O7-C6-C8 | 110.5 |
| C6-C8-C9 | 113.2 |
| C8-C9-C10 | 119.7 |
| C8-C9-C14 | 121.7 |
| C10-C9-C14 | 118.6 |
| C9-C10-C11 | 120.9 |

## CC(=O)[C@H](O)[C@@H](O)Cc1ccccc1

| bond | length (Å) |
| --- | --- |
| C1-C2 | 1.498 |
| C2=O3 | 1.213 |
| C2-C4 | 1.519 |
| C4-O5 | 1.406 |
| C4-C6 | 1.527 |
| C6-O7 | 1.415 |
| C6-C8 | 1.529 |
| C8-C9 | 1.503 |
| C9:C10 | 1.395 |
| C10:C11 | 1.391 |
| C11:C12 | 1.391 |
| C12:C13 | 1.391 |
| C13:C14 | 1.390 |
| C14:C9 | 1.395 |

| angle | value (degrees) |
| --- | --- |
| C1-C2-O3 | 122.8 |
| C1-C2-C4 | 118.4 |
| O3-C2-C4 | 118.8 |
| C2-C4-O5 | 109.4 |
| C2-C4-C6 | 111.2 |
| O5-C4-C6 | 108.9 |
| C4-C6-O7 | 109.4 |
| C4-C6-C8 | 111.8 |
| O7-C6-C8 | 111.2 |
| C6-C8-C9 | 112.5 |
| C8-C9-C10 | 120.8 |
| C8-C9-C14 | 120.5 |
| C10-C9-C14 | 118.7 |
| C9-C10-C11 | 120.7 |

## COc1cccc(OC)c1S(C)(=O)=O

| bond | length (Å) |
| --- | --- |
| C1-O2 | 1.429 |
| O2-C3 | 1.366 |
| C3:C4 | 1.390 |
| C4:C5 | 1.384 |
| C5:C6 | 1.389 |
| C6:C7 | 1.396 |
| C7-O8 | 1.344 |
| O8-C9 | 1.416 |
| C7:C10 | 1.413 |
| C10-S11 | 1.786 |
| S11-C12 | 1.765 |
| S11=O13 | 1.428 |
| S11=O14 | 1.434 |
| C10:C3 | 1.401 |

| angle | value (degrees) |
| --- | --- |
| C1-O2-C3 | 114.3 |
| O2-C3-C4 | 119.4 |
| O2-C3-C10 | 119.1 |
| C4-C3-C10 | 121.3 |
| C3-C4-C5 | 119.0 |
| C4-C5-C6 | 121.0 |
| C5-C6-C7 | 120.3 |
| C6-C7-O8 | 122.7 |
| C6-C7-C10 | 119.3 |
| O8-C7-C10 | 118.0 |
| C7-O8-C9 | 117.9 |
| C7-C10-S11 | 123.7 |
| C7-C10-C3 | 118.9 |
| S11-C10-C3 | 117.4 |

## CS(=O)(=O)CC(=S)c1ccc([N+](=O)[O-])cc1

| bond | length (Å) |
| --- | --- |
| C1-S2 | 1.762 |
| S2=O3 | 1.432 |
| S2=O4 | 1.434 |
| S2-C5 | 1.799 |
| C5-C6 | 1.506 |
| C6=S7 | 1.632 |
| C6-C8 | 1.478 |
| C8:C9 | 1.402 |
| C9:C10 | 1.383 |
| C10:C11 | 1.388 |
| C11-N12 | 1.470 |
| N12=O13 | 1.222 |
| N12-O14 | 1.221 |
| C11:C15 | 1.384 |
| C15:C16 | 1.388 |
| C16:C8 | 1.401 |

| angle | value (degrees) |
| --- | --- |
| C1-S2-O3 | 108.4 |
| C1-S2-O4 | 108.3 |
| C1-S2-C5 | 105.2 |
| O3-S2-O4 | 120.2 |
| O3-S2-C5 | 105.5 |
| O4-S2-C5 | 108.3 |
| S2-C5-C6 | 115.3 |
| C5-C6-S7 | 119.2 |
| C5-C6-C8 | 118.1 |
| S7-C6-C8 | 122.6 |
| C6-C8-C9 | 119.7 |
| C6-C8-C16 | 121.2 |
| C9-C8-C16 | 119.1 |
| C8-C9-C10 | 120.9 |

## O=C(O)[C@H](Br)C[SiH3]

| bond | length (Å) |
| --- | --- |
| O1=C2 | 1.200 |
| C2-O3 | 1.344 |
| C2-C4 | 1.513 |
| C4-Br5 | 1.959 |
| C4-C6 | 1.512 |
| C6-Si7 | 1.881 |

| angle | value (degrees) |
| --- | --- |
| O1-C2-O3 | 123.7 |
| O1-C2-C4 | 124.8 |
| O3-C2-C4 | 111.5 |
| C2-C4-Br5 | 105.6 |
| C2-C4-C6 | 112.9 |
| Br5-C4-C6 | 111.2 |
| C4-C6-Si7 | 115.0 |

## C#CCC(=O)/C([SiH3])=C/C=C

| bond | length (Å) |
| --- | --- |
| C1#C2 | 1.205 |
| C2-C3 | 1.460 |
| C3-C4 | 1.528 |
| C4=O5 | 1.218 |
| C4-C6 | 1.479 |
| C6-Si7 | 1.878 |
| C6=C8 | 1.353 |
| C8-C9 | 1.449 |
| C9=C10 | 1.340 |

| angle | value (degrees) |
| --- | --- |
| C1-C2-C3 | 179.1 |
| C2-C3-C4 | 112.8 |
| C3-C4-O5 | 119.3 |
| C3-C4-C6 | 121.4 |
| O5-C4-C6 | 119.3 |
| C4-C6-Si7 | 111.6 |
| C4-C6-C8 | 120.3 |
| Si7-C6-C8 | 128.1 |
| C6-C8-C9 | 126.6 |
| C8-C9-C10 | 121.6 |